## Reaction enthalpies from bond strengths (calculated, gas phase, 298.15 K, bond dissociation enthalpies in kcal/mol, ±0.5 kcal/mol)

C#CCC=NCS + CCl -> C#CCC=NCSC + Cl; broken S-H in C#CCC=NCS 87.5, C-Cl in CCl 83.6; formed S-C in C#CCC=NCSC 74.6, H-Cl in Cl 103.0; ΔH 171.1 - 177.6 = -6.5 kcal/mol

CCN=CCO + C -> CN=CCO + CC; broken N-C in CCN=CCO 78.6, C-H in C 104.7; formed N-C in CN=CCO 77.9, C-H in CC 101.0; ΔH 183.3 - 178.9 = 4.4 kcal/mol